**Calculated reaction energies (isolated molecules, 298.15 K, ±0.04 eV)**

reaction	type	ΔH (eV)	ΔG (eV)
Cc1ccc(C(=C=O)CS(C)=O)cc1 + nitric acid, O[N+](=O)[O-] = Cc1ccc(C(=C=O)CS(C)=O)c([N+](=O)[O-])c1 + water, O	nitration of the aromatic ring with nitric acid	-1.118	-1.047
Cc1ccc(C(=C=O)CS(C)=O)cc1 + chlorine, ClCl = Cc1ccc(C(=C=O)CS(C)=O)c(Cl)c1 + hydrogen chloride, Cl	chlorination of the aromatic ring	-1.240	-1.204
Cc1ccc(C(=C=O)CS(C)=O)cc1 + chlorine, ClCl = Cc1ccc(C(=C=O)CS(C)=O)cc1Cl + hydrogen chloride, Cl	chlorination of the aromatic ring	-1.290	-1.242
Cc1ccc(C(=C=O)CS(C)=O)cc1 + methane, C = CS(=O)CC=C=O + Cc1ccc(C)cc1	exchange of groups with methane	0.233	0.099
Cc1ccc(C(=C=O)CS(C)=O)cc1 + nitric acid, O[N+](=O)[O-] = Cc1ccc(C(=C=O)CS(C)=O)cc1[N+](=O)[O-] + water, O	nitration of the aromatic ring with nitric acid	-1.202	-1.104
Cc1ccc(C(=C=O)CS(C)=O)cc1 + chlorine, ClCl = CS(=O)CC(=C=O)c1ccc(CCl)cc1 + hydrogen chloride, Cl	chlorination of a saturated carbon	-1.166	-1.126
Cc1ccc(C(=C=O)CS(C)=O)cc1 + chlorine, ClCl = Cc1ccc(C(=C=O)CS(=O)CCl)cc1 + hydrogen chloride, Cl	chlorination of a saturated carbon	-1.124	-1.079
Cc1ccc(CC(=C=O)CC(=O)O)cc1 + methanol, CO = COC(=O)CC(=C=O)Cc1ccc(C)cc1 + water, O	esterification with methanol	-0.218	-0.159
Cc1ccc(CC(=C=O)CC(=O)O)cc1 + nitric acid, O[N+](=O)[O-] = Cc1ccc(CC(=C=O)CC(=O)O)c([N+](=O)[O-])c1 + water, O	nitration of the aromatic ring with nitric acid	-1.234	-1.136
Cc1ccc(CC(=C=O)CC(=O)O)cc1 + methane, C = CC(=C=O)CC(=O)O + Cc1ccc(C)cc1	exchange of groups with methane	0.174	0.034
Cc1ccc(CC(=C=O)CC(=O)O)cc1 + nitric acid, O[N+](=O)[O-] = Cc1ccc(CC(=C=O)CC(=O)O)cc1[N+](=O)[O-] + water, O	nitration of the aromatic ring with nitric acid	-1.240	-1.127
Cc1ccc(CC(=C=O)CC(=O)O)cc1 = CC(=C=O)Cc1ccc(C)cc1 + carbon dioxide, O=C=O	loss of carbon dioxide	-0.308	-0.793
Cc1ccc(CC(=C=O)CC(=O)O)cc1 + chlorine, ClCl = Cc1ccc(CC(=C=O)CC(=O)O)cc1Cl + hydrogen chloride, Cl	chlorination of the aromatic ring	-1.314	-1.253
Cc1ccc(CC(=C=O)CC(=O)O)cc1 + chlorine, ClCl = Cc1ccc(CC(=C=O)C(Cl)C(=O)O)cc1 + hydrogen chloride, Cl	chlorination of a saturated carbon	-1.063	-1.035
Cc1ccc(CC(=C=O)CC(=O)O)cc1 + methane, C = CCc1ccc(C)cc1 + O=C=CCC(=O)O	exchange of groups with methane	0.210	0.067
N#CCC(F)=C=O + methane, C = CCC#N + O=C=CF	exchange of groups with methane	0.066	-0.005
N#CCC(F)=C=O + water, O = NC(=O)CC(F)=C=O	addition of water to the C≡N bond	-0.846	-0.364
N#CCC(F)=C=O + chlorine, ClCl = N#CC(Cl)C(F)=C=O + hydrogen chloride, Cl	chlorination of a saturated carbon	-0.973	-0.947
N#CCC(F)=C=O + methane, C = acetonitrile, CC#N + CC(F)=C=O	exchange of groups with methane	-0.156	-0.200